# Computed isomers (isolated molecules, 298.15 K)

## C6H11NO5S (±0.01 eV)

isomer: ΔH relative to the lowest isomer listed (eV)
C[C@H](C[N+](=O)[O-])OC(=O)C[S@@](C)=O: 0.000
C[C@H](C[N+](=O)[O-])OC(=O)C[S@](C)=O: 0.007

## C9H15BO3 (±0.02 eV)

C=C/C=C(\B(O)O)C(=O)C(C)(C)C: 0.000
C=C[C@H](OC/C=C/C(=C)C)B(O)O: 1.288
C=CC/C=C/CO[C@H](C=C)B(O)O: 1.605

## C12H12O4 (±0.011 eV)

CC(=O)[C@H]1COC(=O)[C@@H]1Oc1ccccc1: 0.000
CC(=O)[C@H]1COC(=O)[C@H]1Oc1ccccc1: 0.003